A molecule relaxed and distorted: calculated positions (Å); atoms in the order of the SMILES, hydrogens last

## CC(=O)/C=C/[C@@H]1C[C@@H]1Oc1ccccc1

Relaxed:
C1: at (-0.373, 2.951, 1.360)
C2: at (-1.303, 2.971, 0.172)
O3: at (-1.596, 4.015, -0.382)
C4: at (-1.849, 1.695, -0.331)
C5: at (-1.594, 0.504, 0.224)
C6: at (-2.097, -0.771, -0.297)
C7: at (-2.505, -1.868, 0.676)
C8: at (-1.255, -2.015, -0.099)
O9: at (-0.086, -1.914, 0.652)
C10: at (1.019, -1.411, 0.016)
C11: at (2.178, -1.349, 0.788)
C12: at (3.344, -0.843, 0.235)
C13: at (3.365, -0.397, -1.085)
C14: at (2.207, -0.465, -1.843)
C15: at (1.025, -0.970, -1.302)
H16: at (-0.876, 2.540, 2.235)
H17: at (-0.052, 3.966, 1.567)
H18: at (0.496, 2.326, 1.154)
H19: at (-2.477, 1.783, -1.210)
H20: at (-0.965, 0.443, 1.105)
H21: at (-2.652, -0.716, -1.224)
H22: at (-2.386, -1.645, 1.726)
H23: at (-3.353, -2.481, 0.416)
H24: at (-1.208, -2.728, -0.914)
H25: at (2.143, -1.703, 1.808)
H26: at (4.240, -0.796, 0.838)
H27: at (4.275, -0.002, -1.513)
H28: at (2.209, -0.120, -2.867)
H29: at (0.128, -1.002, -1.901)

31.7 kJ/mol higher:
C1: at (-0.391, 2.940, 1.352)
C2: at (-1.295, 2.974, 0.121)
O3: at (-1.645, 4.006, -0.391)
C4: at (-1.862, 1.693, -0.337)
C5: at (-1.585, 0.498, 0.222)
C6: at (-2.064, -0.771, -0.295)
C7: at (-2.517, -1.864, 0.671)
C8: at (-1.249, -2.017, -0.161)
O9: at (-0.079, -1.899, 0.660)
C10: at (1.016, -1.395, 0.006)
C11: at (2.190, -1.344, 0.802)
C12: at (3.344, -0.871, 0.248)
C13: at (3.373, -0.420, -1.092)
C14: at (2.248, -0.464, -1.852)
C15: at (1.028, -0.953, -1.289)
H16: at (-0.911, 2.561, 2.204)
H17: at (-0.053, 3.968, 1.562)
H18: at (0.491, 2.344, 1.189)
H19: at (-2.487, 1.794, -1.198)
H20: at (-0.974, 0.437, 1.115)
H21: at (-2.670, -0.711, -1.188)
H22: at (-2.378, -1.655, 1.750)
H23: at (-3.355, -2.469, 0.418)
H24: at (-1.200, -2.745, -0.939)
H25: at (2.101, -1.711, 1.778)
H26: at (4.249, -0.785, 0.846)
H27: at (4.274, -0.035, -1.512)
H28: at (2.199, -0.108, -2.872)
H29: at (0.077, -0.957, -1.898)